**Calculated bond dissociation enthalpies (isolated molecules, 298.15 K, some bonds left out, from a machine-learned potential, ±0.7 kcal/mol)**

C#Cc1oncc1O

| bond | radicals formed | bond dissociation enthalpy (kcal/mol) |
| --- | --- | --- |
| C-C | [C]#C + Oc1[c]onc1 | 147.5 |
| C-O | C#Cc1[c]cno1 + hydroxyl radical, [OH] | 115.6 |
| C-H | [C]#Cc1oncc1O + hydrogen atom, [H] | 124.5 |
| C-H | C#Cc1on[c]c1O + hydrogen atom, [H] | 118.1 |
| O-H | C#Cc1oncc1[O] + hydrogen atom, [H] | 82.9 |

C#Cc1snc([N+](=O)[O-])c1C=Nc1cnccc1C=C

| bond | radicals formed | bond dissociation enthalpy (kcal/mol) |
| --- | --- | --- |
| C-C | [C]#C + C=Cc1ccncc1N=Cc1[c]snc1[N+](=O)[O-] | 143.5 |
| C-C | C#Cc1[c]c([N+](=O)[O-])ns1 + [CH]=Nc1cnccc1C=C | 111.0 |
| C-N | C#Cc1snc([N+](=O)[O-])c1C=[N] + C=Cc1[c]cncc1 | 93.8 |
| C-C | C#Cc1snc([N+](=O)[O-])c1C=Nc1[c]ccnc1 + vinyl radical, [CH]=C | 116.9 |
| C-H | [C]#Cc1snc([N+](=O)[O-])c1C=Nc1cnccc1C=C + hydrogen atom, [H] | 132.5 |
| C-H | C#Cc1snc([N+](=O)[O-])c1[C]=Nc1cnccc1C=C + hydrogen atom, [H] | 96.9 |
| C-H | C#Cc1snc([N+](=O)[O-])c1C=Nc1[c]nccc1C=C + hydrogen atom, [H] | 105.7 |
| C-H | C#Cc1snc([N+](=O)[O-])c1C=Nc1cn[c]cc1C=C + hydrogen atom, [H] | 108.2 |
| C-H | C#Cc1snc([N+](=O)[O-])c1C=Nc1cnc[c]c1C=C + hydrogen atom, [H] | 112.9 |
| C-H | C#Cc1snc([N+](=O)[O-])c1C=Nc1cnccc1[C]=C + hydrogen atom, [H] | 104.0 |
| C-H | [CH]=Cc1ccncc1N=Cc1c([N+](=O)[O-])nsc1C#C + hydrogen atom, [H] | 112.3 |

C#Cc1snnc1N(C)C(NC(C)=O)C(F)F

| bond | radicals formed | bond dissociation enthalpy (kcal/mol) |
| --- | --- | --- |
| C-C | [C]#C + CC(=O)NC(C(F)F)N(C)c1[c]snn1 | 136.4 |
| C-N | C#Cc1[c]nns1 + C[N]C(NC(C)=O)C(F)F | 102.5 |
| C-N | C#Cc1snnc1[N]C(NC(C)=O)C(F)F + methyl radical, [CH3] | 72.7 |
| C-N | C#Cc1snnc1[N]C + CC(=O)N[CH]C(F)F | 66.8 |
| C-N | C#Cc1snnc1N(C)[CH]C(F)F + CC([NH])=O | 90.8 |
| C-N | C#Cc1snnc1N(C)C([NH])C(F)F + acetyl radical, C[C]=O | 98.1 |
| C-C | C#Cc1snnc1N(C)C(N[C]=O)C(F)F + methyl radical, [CH3] | 90.0 |
| C-C | C#Cc1snnc1N(C)[CH]NC(C)=O + F[CH]F | 84.7 |
| C-F | C#Cc1snnc1N(C)C([CH]F)NC(C)=O + fluorine atom, [F] | 121.1 |
| C-H | [C]#Cc1snnc1N(C)C(NC(C)=O)C(F)F + hydrogen atom, [H] | 122.3 |
| C-H | C#Cc1snnc1N([CH2])C(NC(C)=O)C(F)F + hydrogen atom, [H] | 92.9 |
| C-H | C#Cc1snnc1N(C)[C](NC(C)=O)C(F)F + hydrogen atom, [H] | 93.1 |
| N-H | C#Cc1snnc1N(C)C([N]C(C)=O)C(F)F + hydrogen atom, [H] | 110.0 |
| C-H | C#Cc1snnc1N(C)C(NC([CH2])=O)C(F)F + hydrogen atom, [H] | 98.5 |
| C-H | C#Cc1snnc1N(C)C(NC(C)=O)[C](F)F + hydrogen atom, [H] | 102.1 |

C#Cn1c(C#N)nc2nc(C(=O)OC)cc(C#N)c21

| bond | radicals formed | bond dissociation enthalpy (kcal/mol) |
| --- | --- | --- |
| C-N | [C]#C + COC(=O)c1cc(C#N)c2c(n1)N=C(C#N)[N]2 | 115.8 |
| C-C | C#Cn1[c]nc2nc(C(=O)OC)cc(C#N)c21 + [C]#N | 130.5 |
| C-C | C#Cn1c(C#N)nc2n[c]cc(C#N)c21 + CO[C]=O | 101.2 |
| C-O | C#Cn1c(C#N)nc2nc([C]=O)cc(C#N)c21 + methoxy radical, C[O] | 101.9 |
| C-O | C#Cn1c(C#N)nc2nc(C([O])=O)cc(C#N)c21 + methyl radical, [CH3] | 89.6 |
| C-C | C#Cn1c(C#N)nc2nc(C(=O)OC)c[c]c21 + [C]#N | 130.1 |
| C-H | [C]#Cn1c(C#N)nc2nc(C(=O)OC)cc(C#N)c21 + hydrogen atom, [H] | 131.1 |
| C-H | C#Cn1c(C#N)nc2nc(C(=O)O[CH2])cc(C#N)c21 + hydrogen atom, [H] | 99.6 |
| C-H | C#Cn1c(C#N)nc2nc(C(=O)OC)[c]c(C#N)c21 + hydrogen atom, [H] | 117.6 |